## Vibrations of CC/C=C\S(C)(=O)=O, C5H10O2S, calculated (isolated molecules, harmonic)

Frequencies (harmonic, cm-1): 28, 47, 168, 191, 220, 235, 291, 310, 353, 416, 473, 547, 593, 718, 732, 810, 820, 906, 974, 978, 1000, 1034, 1099, 1121, 1174, 1246, 1308, 1343, 1354, 1372, 1400, 1414, 1459, 1463, 1493, 1506, 1514, 1675, 3043, 3044, 3058, 3115, 3130, 3134, 3146, 3165, 3174, 3200
Zero-point energy: 388.7 kJ/mol
Entropy at 298.15 K (vibrations below 60 cm^-1 counted as 60): 398.9 J/(mol K)
Rotational constants (GHz): 3.315, 1.080, 1.052